Reaction enthalpies from bond strengths, calculated (isolated molecules, 298.15 K, bond dissociation enthalpies in kcal/mol, ±0.6 kcal/mol)

CCCC(=NC)OC + [H][H] → CO + CCCC=NC
Broken: O-C in CCCC(=NC)OC 95.2, H-H in [H][H] 104.1
Formed: O-H in CO 104.7, C-H in CCCC=NC 96.6
ΔH = 199.3 - 201.3 = -2.0 kcal/mol

O=C=CCCc1ccccc1 + BrBr → Brc1ccccc1 + O=C=CCCBr
Broken: C-C in O=C=CCCc1ccccc1 103.5, Br-Br in BrBr 46.0
Formed: C-Br in Brc1ccccc1 82.1, C-Br in O=C=CCCBr 71.4
ΔH = 149.5 - 153.5 = -4.0 kcal/mol

COCc1cccc(OP(=O)(O)O)c1 + O → COCc1cccc(O)c1 + O=P(O)(O)O
Broken: C-O in COCc1cccc(OP(=O)(O)O)c1 106.5, O-H in O 118.6
Formed: C-O in COCc1cccc(O)c1 111.7, O-H in O=P(O)(O)O 114.7
ΔH = 225.1 - 226.4 = -1.3 kcal/mol